# Geometry, calculated (gas phase, Å, at the energy minimum)

49
C15H25BN2O5S
O -0.177 3.115 -1.762
H 4.248 0.788 2.768
H -0.699 -3.674 -1.045
C -2.642 -2.004 -1.952
H -1.163 2.323 0.779
C -0.457 1.568 1.144
S 0.924 2.812 -0.883
H 4.381 0.195 1.111
C 1.738 0.483 0.421
C -3.456 -0.649 1.382
C 3.697 0.321 1.952
H 1.397 -0.497 0.761
O 1.342 3.791 0.074
H 0.662 -2.428 -2.423
N -0.949 -3.728 -2.026
H -0.470 -2.677 -3.758
H -3.409 -1.630 -2.628
C -0.666 -0.756 -0.998
H 2.450 3.317 -2.519
C -2.393 -3.519 -2.133
C 0.484 1.230 -0.040
O -0.570 -1.395 0.047
C -0.390 -2.554 -2.677
C 2.487 1.158 1.566
C -4.205 -1.504 1.778
H 2.055 1.835 3.563
H 0.597 3.171 2.149
O -2.628 0.264 0.969
N -0.178 0.503 -1.123
H -1.773 -1.030 2.901
B -1.367 0.351 1.602
H -1.331 -0.596 -3.027
H 2.830 2.147 1.248
H 2.086 1.569 -2.531
H -0.555 1.074 -1.866
H 3.190 2.256 -1.288
C 2.315 2.429 -1.906
C -1.274 -1.349 -2.242
C 0.301 2.147 2.362
H 1.235 0.348 3.101
H -0.386 2.177 3.208
H -4.902 -2.237 2.096
C 1.535 1.336 2.743
H -2.921 -4.124 -1.400
O -1.104 -0.361 2.714
H -2.711 -3.837 -3.127
H 3.385 -0.672 2.282
H -2.958 -1.791 -0.934
H 2.392 0.304 -0.434
SMILES: C#COB(O)[C@H]1CC[C@@H](C)C[C@]1(NC(=O)[C@@H]1CCNC1)S(C)(=O)=O

33
C10H14BN5O3
H 0.254 0.491 1.574
C -5.835 -1.959 1.074
C -6.785 -2.631 1.367
C 3.469 1.824 -0.703
H -2.811 0.198 -0.635
N 4.402 1.046 -0.140
H 0.384 -1.578 0.400
H -7.613 -3.244 1.616
H -2.443 0.851 1.657
B -3.641 -1.648 0.291
H 0.150 0.357 -1.936
N 4.983 3.709 -0.585
H 0.825 -1.287 -1.987
C -0.482 0.373 0.781
O -1.401 -1.328 -0.588
H -0.524 1.303 0.211
C 0.681 -0.403 -1.367
H -2.581 -3.097 -0.269
N 2.868 -0.753 -0.391
H 5.131 3.675 0.416
O -3.468 -2.962 0.085
C 4.026 -0.224 -0.018
H 5.702 3.125 -0.995
N 3.740 3.133 -0.859
O -4.841 -1.161 0.781
H 4.746 -0.895 0.433
C -1.872 0.003 1.288
C -2.487 -0.611 0.031
C 2.017 0.127 -0.952
H 3.090 3.687 -1.387
H -1.802 -0.742 2.084
C -0.142 -0.793 -0.146
N 2.258 1.416 -1.130
SMILES: C#COB(O)[C@H]1CC[C@H](Cc2ncnc(NN)n2)O1

48
C13H25BN3O4PS
N -1.485 -0.131 -0.052
P -2.088 0.516 2.504
S -1.888 2.454 0.009
C 2.914 0.225 0.440
C -2.331 0.797 0.669
H 2.214 1.310 -4.276
H 2.714 1.271 0.660
C -0.775 1.776 -1.246
H 2.569 -0.484 -2.812
N 0.052 -0.368 -1.862
C 1.370 -4.732 1.797
H -4.022 1.136 -0.235
N 1.783 -0.394 -0.228
O 1.920 -3.935 0.921
O -3.728 0.576 0.489
H 1.558 -2.113 -1.411
H -2.875 2.007 4.228
H -2.672 2.898 2.709
H -1.953 0.350 -3.425
H -2.550 -0.995 -2.437
H -0.263 2.154 2.364
H 0.504 -6.192 3.290
C -2.275 0.059 -2.425
H 3.848 0.164 -0.137
H 3.093 1.074 -2.139
H 1.256 2.559 -1.302
H 0.797 1.786 0.221
C 2.231 0.506 -2.494
H -0.150 1.102 3.794
H -0.932 2.316 -2.178
C -3.015 1.960 3.149
H 3.085 -0.288 1.388
H -4.076 1.826 2.946
H -3.158 0.641 -2.172
O 1.584 1.186 -3.566
C 1.225 0.357 -1.357
O 0.313 -2.243 1.315
C 0.921 -5.518 2.587
H -1.921 -1.047 -0.042
C 2.058 -1.816 -0.486
H 3.127 -2.015 -0.621
C 0.705 1.731 -0.860
C -0.377 1.132 2.728
C -1.161 0.300 -1.418
H 0.063 -1.363 0.980
B 1.391 -2.678 0.650
H 0.329 0.480 2.215
H 0.071 -0.336 -2.874
SMILES: C#COB(O)CN(C)[C@]1(CO)C[C@@H]2S[C@](O)(P(C)C)N[C@]2(C)N1

42
C16H18BClN4O2
N 0.074 1.113 -3.308
N -1.021 -1.167 -2.466
H 2.508 -0.463 -0.825
C -1.622 1.826 1.918
C 0.029 -0.719 -1.769
O 1.064 -0.469 2.140
C -0.022 -2.686 -0.491
H -0.876 0.796 -3.478
C -1.849 1.152 0.716
H -2.373 -2.700 -2.677
C -2.245 -0.878 1.988
C 5.467 -0.785 0.621
N 0.522 0.531 -2.097
C 0.658 -1.511 -0.777
C -1.705 1.163 3.136
B 2.080 -0.721 1.302
C -1.524 -2.344 -2.108
H 0.847 0.996 -0.099
C -2.164 -0.205 0.770
C -0.424 2.520 -0.905
N -1.114 -3.118 -1.111
C 4.427 -0.649 1.208
Cl 0.590 -3.722 0.754
H -2.536 2.671 -0.609
H 0.181 -0.635 1.792
H -1.382 2.882 1.902
H 2.623 -2.103 -0.262
C 0.724 1.526 -1.039
H -2.363 -0.741 -0.149
H -0.154 3.214 -0.106
H -1.522 1.702 4.055
C 2.004 -1.202 -0.197
H 6.388 -0.907 0.111
H -2.486 -1.933 2.002
C -1.781 1.881 -0.603
H -2.070 -0.711 4.123
H 0.638 0.718 -4.051
H -2.052 1.191 -1.404
C -2.015 -0.194 3.176
H -0.498 3.099 -1.823
H 1.649 2.067 -1.244
O 3.326 -0.485 1.882
SMILES: C#COB(O)Cc1c(Cl)ncnc1N(N)CCCc1ccccc1

16
C6H5BN2O2
C 2.982 3.058 1.180
O 1.020 1.575 0.688
H -1.586 0.848 0.805
H -2.985 -2.788 -1.002
B 1.123 0.388 -0.012
H 3.805 3.689 1.395
C 2.067 2.325 0.924
N 0.009 -1.565 -0.917
C -1.458 -0.070 0.250
H -3.515 -0.717 0.305
C -2.216 -2.072 -0.749
O 2.296 -0.044 -0.490
C -2.506 -0.920 -0.023
C -0.194 -0.435 -0.222
H 2.155 -0.884 -0.946
N -0.997 -2.388 -1.185
SMILES: C#COB(O)c1cccnn1

29
C11H7BF3N3O3S
F -3.110 -0.405 -4.366
C -2.634 1.133 -2.687
C -2.049 1.425 -1.496
N -1.698 3.050 -2.980
C 3.464 -0.788 1.012
H 0.481 2.213 0.609
N -2.380 2.172 -3.550
C 4.486 -2.142 2.590
C 1.450 0.343 0.982
O -0.867 0.668 0.667
C 4.706 -0.945 0.454
O -1.446 2.613 -1.640
C -3.423 -0.057 -3.122
O -3.128 0.134 0.330
C -3.319 -1.149 2.477
H 2.443 -1.532 2.853
H 5.047 -0.524 -0.475
C 3.338 -1.490 2.253
B -1.957 0.714 -0.096
F -3.174 -1.097 -2.324
H 1.253 0.107 2.029
S 5.721 -1.912 1.424
N 2.490 -0.022 0.350
C -3.192 -0.529 1.458
C 0.419 1.173 0.287
F -4.734 0.179 -3.086
H -3.427 -1.698 3.378
H 4.668 -2.753 3.457
H 0.571 1.121 -0.788
SMILES: C#COB(OC/C=N/c1ccsc1)c1onnc1C(F)(F)F